Enthalpies of isomers, computed (gas phase, 298.15 K)

C8H10N2O2 (±0.9 kJ/mol):

isomer: ΔH relative to the lowest isomer listed (kJ/mol)
- N#C[C@@H]1CCC(=O)[C@@H](C(N)=O)C1: 0.0
- N#C[C@@H]1CCC(=O)[C@H](C(N)=O)C1: 4.6

C5H8Br2 (±1.4 kJ/mol):

- Br[C@@H]1CCC[C@H]1Br: 0.0
- Br[C@@H]1CC[C@@H](Br)C1: 3.7

C5H3ClF2N2 (±1.9 kJ/mol):

- FC(F)c1cc(Cl)ncn1: 0.0
- FC(F)c1cc(Cl)cnn1: 99.0
- FC(F)c1cnnc(Cl)c1: 105.3

C14H16O2 (±1.1 kJ/mol):

- CC(=O)CC(=O)/C=C/CCc1ccccc1: 0.0
- CC(=O)CC(=O)/C=C\CCc1ccccc1: 13.1

C10H11F3 (±1 kJ/mol):

- C=CC/C=C/C=C/C=C/C(F)(F)F: 0.0
- C=CC/C=C/C=C\C=C\C(F)(F)F: 6.4
- C=CC/C=C/C=C/C=C\C(F)(F)F: 11.2
- C=CC/C=C/C=C\C=C/C(F)(F)F: 19.5

C14H18 (±1 kJ/mol):

- Cc1ccc([C@@H]2CC[C@H]2C2CC2)cc1: 0.0
- Cc1ccc([C@@H]2CC[C@@H]2C2CC2)cc1: 6.8